# Calculated bond lengths and angles (isolated molecules, atoms numbered as in the SMILES, hydrogens last)

## C=C(C)C(=C)CO/C=C\S(C)(=O)=O

bond: length (Å)
C1=C2: 1.341
C2-C3: 1.502
C2-C4: 1.472
C4=C5: 1.343
C4-C6: 1.504
C6-O7: 1.438
O7-C8: 1.339
C8=C9: 1.337
C9-S10: 1.750
S10-C11: 1.766
S10=O12: 1.434
S10=O13: 1.433

angle: value (degrees)
C1-C2-C3: 120.7
C1-C2-C4: 121.7
C3-C2-C4: 117.6
C2-C4-C5: 122.5
C2-C4-C6: 119.4
C5-C4-C6: 118.0
C4-C6-O7: 113.7
C6-O7-C8: 115.5
O7-C8-C9: 122.2
C8-C9-S10: 123.4
C9-S10-C11: 104.1
C9-S10-O12: 106.3
C9-S10-O13: 109.8
C11-S10-O12: 108.2

## C=C(C)C(=C)CO/C=C\[Si](C)(C)C

bond: length (Å)
C1=C2: 1.342
C2-C3: 1.502
C2-C4: 1.473
C4=C5: 1.339
C4-C6: 1.509
C6-O7: 1.415
O7-C8: 1.363
C8=C9: 1.336
C9-Si10: 1.863
Si10-C11: 1.869
Si10-C12: 1.867
Si10-C13: 1.869

angle: value (degrees)
C1-C2-C3: 120.3
C1-C2-C4: 121.6
C3-C2-C4: 118.1
C2-C4-C5: 122.4
C2-C4-C6: 117.1
C5-C4-C6: 120.5
C4-C6-O7: 113.5
C6-O7-C8: 115.2
O7-C8-C9: 121.3
C8-C9-Si10: 124.3
C9-Si10-C11: 110.0
C9-Si10-C12: 110.3
C9-Si10-C13: 107.4
C11-Si10-C12: 109.3